# Acidities, computed (isolated molecules, 298.15 K, ±0.02 eV)

## NC(=O)c1ccc(S)cc1

ion formed             atom  deprotonation enthalpy (eV)
NC(=O)c1ccc([S-])cc1   S     14.376
[NH-]C(=O)c1ccc(S)cc1  N     15.228

## NC(=O)c1ccc([N+](=O)[O-])cc1

ion formed                        atom  deprotonation enthalpy (eV)
[NH-]C(=O)c1ccc([N+](=O)[O-])cc1  N     14.853

## NCc1ccc(-c2ccc(C(F)(F)F)cc2)cc1

ion formed                           atom  deprotonation enthalpy (eV)
[NH-]Cc1ccc(-c2ccc(C(F)(F)F)cc2)cc1  N     16.673

## NCc1ccc(Br)cc1

ion formed          atom  deprotonation enthalpy (eV)
[NH-]Cc1ccc(Br)cc1  N     16.688

## NCc1ccc(C(F)(F)F)cc1

ion formed                atom  deprotonation enthalpy (eV)
[NH-]Cc1ccc(C(F)(F)F)cc1  N     16.597

## NCc1ccc(C2CC2)cc1

ion formed             atom  deprotonation enthalpy (eV)
[NH-]Cc1ccc(C2CC2)cc1  N     16.996

## NCc1ccc(C=O)cc1

ion formed           atom  deprotonation enthalpy (eV)
[NH-]Cc1ccc(C=O)cc1  N     16.541

## NCc1ccc(CN)cc1

ion formed          atom  deprotonation enthalpy (eV)
[NH-]Cc1ccc(CN)cc1  N     16.883